Relaxed molecules, calculated positions (Å). Atoms in the order of the SMILES, hydrogens last

Positions:
N1 1.570 2.531 3.823
C2 1.185 2.050 2.842
C3 0.712 1.436 1.640
C4 0.419 2.161 0.555
C5 -0.084 1.597 -0.742
C6 -0.243 0.103 -0.749
C7 0.813 -0.725 -1.124
C8 0.685 -2.108 -1.101
C9 -0.519 -2.667 -0.693
Cl10 -0.692 -4.388 -0.664
C11 -1.587 -1.866 -0.311
C12 -1.440 -0.485 -0.341
H13 0.603 0.361 1.652
H14 0.545 3.236 0.596
H15 -1.038 2.075 -0.974
H16 0.604 1.902 -1.534
H17 1.750 -0.286 -1.439
H18 1.503 -2.748 -1.394
H19 -2.515 -2.321 0.002
H20 -2.271 0.143 -0.044

Bonds of each atom but hydrogen, with their lengths:
N1: C2 1.158
C2: N1 1.158, C3 1.430
C3: C2 1.430, C4 1.337, H13 1.081
C4: C3 1.337, C5 1.501, H14 1.083
C5: C4 1.501, C6 1.502, H15 1.092, H16 1.093
C6: C5 1.502, C7 1.393, C12 1.395
C7: C6 1.393, C8 1.389, H17 1.082
C8: C7 1.389, C9 1.389, H18 1.079
C9: C8 1.389, Cl10 1.730, C11 1.389
Cl10: C9 1.730
C11: C9 1.389, C12 1.389, H19 1.080
C12: C6 1.395, C11 1.389, H20 1.083

Double bond: C3=C4
Triple bond: N1#C2
Aromatic bonds: C6:C7, C6:C12, C7:C8, C8:C9, C9:C11, C11:C12

C3=C4 E: C2 and C5 on opposite sides

SMILES: N#C/C=C/Cc1ccc(Cl)cc1

Positions:
Br1 -1.529 -0.427 -2.345
C2 0.259 0.207 -1.983
C3 0.449 1.684 -1.636
C4 1.567 1.235 -0.668
C5 0.966 -0.195 -0.654
C6 0.041 -0.517 0.482
C7 -0.294 -1.846 0.732
C8 -1.181 -2.150 1.755
N9 -1.750 -1.231 2.541
C10 -1.425 0.039 2.299
C11 -0.549 0.443 1.298
H12 0.853 -0.096 -2.838
H13 0.703 2.353 -2.454
H14 -0.416 2.072 -1.102
H15 2.542 1.241 -1.148
H16 1.638 1.746 0.289
H17 1.675 -1.012 -0.773
H18 0.129 -2.640 0.132
H19 -1.448 -3.178 1.956
H20 -1.888 0.777 2.942
H21 -0.341 1.497 1.176

Bonds of each atom but hydrogen, with their lengths:
Br1: C2 1.931
C2: Br1 1.931, C3 1.529, C5 1.558, H12 1.084
C3: C2 1.529, C4 1.545, H13 1.087, H14 1.088
C4: C3 1.545, C5 1.551, H15 1.087, H16 1.087
C5: C2 1.558, C4 1.551, C6 1.500, H17 1.088
C6: C5 1.500, C7 1.393, C11 1.391
C7: C6 1.393, C8 1.388, H18 1.081
C8: C7 1.388, N9 1.336, H19 1.081
N9: C8 1.336, C10 1.333
C10: N9 1.333, C11 1.390, H20 1.083
C11: C6 1.391, C10 1.390, H21 1.081

Aromatic bonds: C6:C7, C6:C11, C7:C8, C8:N9, N9:C10, C10:C11

SMILES: Br[C@H]1CC[C@H]1c1ccncc1

Positions:
C1 1.104 1.531 1.556
S2 0.216 0.167 2.240
O3 -1.190 0.409 2.066
O4 0.729 -0.071 3.559
C5 0.687 -1.231 1.252
C6 -0.200 -2.445 1.629
C7 -1.043 -2.188 0.360
C8 0.116 -1.337 -0.200
C9 -0.110 -0.130 -1.062
C10 0.914 0.300 -1.909
C11 0.778 1.441 -2.691
C12 -0.413 2.141 -2.626
F13 -0.561 3.241 -3.380
C14 -1.457 1.741 -1.811
C15 -1.297 0.603 -1.028
H16 0.775 1.709 0.537
H17 0.860 2.379 2.193
H18 2.169 1.319 1.605
H19 1.764 -1.332 1.373
H20 0.377 -3.364 1.573
H21 -0.708 -2.392 2.588
H22 -1.913 -1.584 0.598
H23 -1.341 -3.048 -0.234
H24 0.808 -2.000 -0.724
H25 1.838 -0.263 -1.955
H26 1.566 1.780 -3.347
H27 -2.371 2.316 -1.792
H28 -2.097 0.304 -0.369

Bonds of each atom but hydrogen, with their lengths:
C1: S2 1.765, H16 1.085, H17 1.088, H18 1.087
S2: C1 1.765, O3 1.437, O4 1.435, C5 1.775
O3: S2 1.437
O4: S2 1.435
C5: S2 1.775, C6 1.550, C8 1.564, H19 1.088
C6: C5 1.550, C7 1.545, H20 1.087, H21 1.087
C7: C6 1.545, C8 1.543, H22 1.086, H23 1.087
C8: C5 1.564, C7 1.543, C9 1.500, H24 1.092
C9: C8 1.500, C10 1.397, C15 1.395
C10: C9 1.397, C11 1.390, H25 1.083
C11: C10 1.390, C12 1.383, H26 1.080
C12: C11 1.383, F13 1.342, C14 1.384
F13: C12 1.342
C14: C12 1.384, C15 1.391, H27 1.080
C15: C9 1.395, C14 1.391, H28 1.079

Double bonds: S2=O3, S2=O4
Aromatic bonds: C9:C10, C9:C15, C10:C11, C11:C12, C12:C14, C14:C15

SMILES: CS(=O)(=O)[C@H]1CC[C@H]1c1ccc(F)cc1